Computed geometry (isolated molecules, Å, at the energy minimum):

OCC[C@@H]1CS[C@H]2NCC[C@H]12, C8H15NOS

26
OCC[C@@H]1CS[C@H]2NCC[C@H]12
O 0.989 0.880 3.232
C -0.240 0.223 2.945
C -0.153 -0.327 1.537
C -0.026 0.767 0.479
C -1.369 1.484 0.218
S -2.293 0.535 -1.074
C -0.877 -0.535 -1.398
N -0.541 -0.923 -2.759
C 0.885 -1.332 -2.614
C 1.454 -0.693 -1.300
C 0.326 0.249 -0.905
H 0.946 1.234 4.120
H -1.076 0.924 3.032
H -0.412 -0.595 3.649
H -1.042 -0.933 1.348
H 0.713 -0.989 1.492
H 0.704 1.500 0.827
H -1.200 2.491 -0.157
H -1.993 1.547 1.107
H -0.985 -1.458 -0.822
H -0.585 -0.086 -3.331
H 0.933 -2.418 -2.555
H 1.440 -1.025 -3.497
H 2.399 -0.181 -1.467
H 1.615 -1.462 -0.545
H 0.385 1.126 -1.562

Rotational constants (GHz): 1.502, 0.668, 0.512

OCC[C@@H]1Cc2ccccc2[C@H](Cl)C1, C12H15ClO

29
OCC[C@@H]1Cc2ccccc2[C@H](Cl)C1
O 2.857 0.348 2.392
C 2.912 -0.883 1.681
C 2.601 -0.595 0.228
C 1.249 0.072 -0.004
C 0.091 -0.769 0.514
C -1.259 -0.231 0.106
C -2.392 -0.637 0.816
C -3.656 -0.175 0.486
C -3.805 0.720 -0.570
C -2.691 1.132 -1.282
C -1.415 0.660 -0.961
C -0.206 1.163 -1.713
Cl -0.530 1.259 -3.485
C 1.032 0.318 -1.491
H 3.101 0.184 3.304
H 2.192 -1.595 2.094
H 3.906 -1.329 1.758
H 2.640 -1.538 -0.326
H 3.388 0.047 -0.173
H 1.246 1.031 0.521
H 0.122 -0.842 1.602
H 0.198 -1.790 0.127
H -2.270 -1.328 1.641
H -4.518 -0.506 1.048
H -4.784 1.093 -0.836
H -2.803 1.819 -2.109
H -0.005 2.194 -1.426
H 1.892 0.817 -1.939
H 0.905 -0.640 -2.003

Rotational constants (GHz): 0.826, 0.417, 0.295

OCC[C@@H]1Cc2cccnc2C1, C10H13NO

25
OCC[C@@H]1Cc2cccnc2C1
O 0.980 -3.554 0.025
C 2.007 -2.583 -0.138
C 1.469 -1.480 -1.021
C 0.249 -0.785 -0.439
C -0.310 0.330 -1.348
C -0.971 1.267 -0.377
C -1.890 2.283 -0.572
C -2.303 2.999 0.550
C -1.778 2.674 1.795
N -0.885 1.696 2.000
C -0.509 1.022 0.918
C 0.492 -0.100 0.919
H 1.316 -4.263 0.574
H 2.890 -3.032 -0.601
H 2.304 -2.175 0.833
H 2.264 -0.744 -1.178
H 1.221 -1.903 -1.998
H -0.539 -1.527 -0.297
H 0.507 0.845 -1.866
H -0.987 -0.053 -2.110
H -2.282 2.514 -1.553
H -3.024 3.799 0.465
H -2.092 3.220 2.676
H 1.505 0.316 0.972
H 0.364 -0.764 1.771

Rotational constants (GHz): 2.615, 0.485, 0.436

OCC[C@@H]1Cc2ccncc2CO1, C10H13NO2

26
OCC[C@@H]1Cc2ccncc2CO1
O 2.357 2.846 1.069
C 1.627 2.264 2.130
C 1.408 0.770 1.945
C 0.375 0.440 0.888
C 0.163 -1.053 0.712
C -0.678 -1.340 -0.500
C -1.304 -2.568 -0.698
C -2.061 -2.769 -1.842
N -2.229 -1.841 -2.791
C -1.625 -0.671 -2.593
C -0.847 -0.366 -1.478
C -0.222 0.993 -1.320
O 0.812 0.998 -0.354
H 1.967 2.508 0.256
H 2.205 2.445 3.034
H 0.657 2.762 2.254
H 2.358 0.300 1.682
H 1.071 0.333 2.888
H -0.580 0.915 1.155
H -0.308 -1.473 1.603
H 1.138 -1.535 0.602
H -1.206 -3.360 0.033
H -2.558 -3.716 -2.011
H -1.765 0.072 -3.371
H -0.988 1.727 -1.039
H 0.230 1.319 -2.255

Rotational constants (GHz): 2.354, 0.430, 0.373

OCC[C@@H]1Cc2ccnnc2C1, C9H12N2O

24
OCC[C@@H]1Cc2ccnnc2C1
O -3.519 -0.113 -0.181
C -2.835 -1.204 0.422
C -1.554 -1.429 -0.352
C -0.626 -0.226 -0.333
C 0.671 -0.442 -1.142
C 1.643 0.491 -0.482
C 2.846 1.021 -0.874
C 3.471 1.863 0.053
N 2.983 2.164 1.251
N 1.806 1.645 1.634
C 1.176 0.847 0.791
C -0.145 0.188 1.072
H -4.327 0.049 0.307
H -3.449 -2.108 0.392
H -2.607 -0.983 1.469
H -1.811 -1.678 -1.384
H -1.038 -2.294 0.074
H -1.152 0.627 -0.765
H 1.023 -1.472 -1.031
H 0.543 -0.252 -2.207
H 3.298 0.821 -1.836
H 4.420 2.329 -0.174
H 0.014 -0.692 1.705
H -0.833 0.851 1.591

Rotational constants (GHz): 2.626, 0.486, 0.437

OCC[C@@H]1Cc2nn[nH]c2[C@H]1O, C7H11N3O2

23
OCC[C@@H]1Cc2nn[nH]c2[C@H]1O
O -2.681 -0.364 -1.125
C -1.926 -1.578 -1.087
C -0.859 -1.592 -0.007
C 0.252 -0.568 -0.194
C 1.463 -0.804 0.756
C 1.984 0.588 0.901
N 3.083 1.214 1.392
N 2.901 2.502 1.254
N 1.680 2.693 0.697
C 1.093 1.510 0.453
C -0.184 0.925 -0.032
O -0.630 1.534 -1.219
H -3.250 -0.337 -0.354
H -1.464 -1.658 -2.070
H -2.602 -2.426 -0.965
H -0.418 -2.592 0.003
H -1.329 -1.454 0.974
H 0.625 -0.629 -1.220
H 2.177 -1.507 0.332
H 1.132 -1.206 1.717
H 1.385 3.627 0.476
H -0.955 1.008 0.746
H -1.476 1.115 -1.427

Rotational constants (GHz): 2.272, 0.588, 0.485